## Computed geometry and vibrations (isolated molecules, Å, at the energy minimum)

### NCNCCO, C3H10N2O

16
NCNCCO
N 0.9871 -0.2941 -0.7007
H -0.7195 -2.1677 0.4675
C 0.8563 1.0672 -0.1970
H -1.3011 0.1803 0.9298
C -0.1873 -0.9907 -1.1333
H 1.8560 1.5078 -0.2053
H -0.7444 -0.3295 -1.7965
H 0.1382 -1.8561 -1.7147
O -1.1267 1.0801 1.2600
H 0.2506 1.6274 -0.9124
C 0.2673 1.2622 1.1943
H 0.4623 2.2882 1.5091
N -1.1113 -1.3912 -0.0512
H 0.7889 0.5998 1.8991
H -1.9850 -1.7201 -0.4455
H 1.5687 -0.8635 -0.1030

Harmonic vibrations (cm^-1): 73, 141, 247, 284, 305, 356, 475, 527, 649, 776, 824, 894, 925, 955, 1028, 1045, 1100, 1126, 1197, 1223, 1273, 1332, 1366, 1386, 1405, 1432, 1474, 1500, 1507, 1514, 1527, 1646, 2966, 3027, 3029, 3075, 3082, 3094, 3484, 3531, 3554, 3571
Zero-point energy: 91.4 kcal/mol
Entropy at 298.15 K (vibrations below 60 cm^-1 counted as 60): 343.0 J/(mol K)
Rotational constants (GHz): 4.717, 2.921, 1.999

### Br[C@H]1CC[C@H]1c1ccco1, C8H9BrO

19
Br[C@H]1CC[C@H]1c1ccco1
O -0.0769 0.7638 1.1655
H 0.8635 -1.7542 1.1246
C -0.9054 1.6418 1.7941
C 1.0425 -0.2613 -1.5397
H -0.8739 -1.3649 -1.2415
C -2.0823 0.6288 0.2011
C -2.1439 1.6021 1.2501
H 1.1391 -0.8197 -2.4658
H -2.8730 0.3259 -0.4623
H -2.9925 2.1880 1.5550
H 1.0454 -2.6670 -0.3924
C -0.1192 -0.8229 -0.6761
C 2.0524 -0.7080 -0.4810
H 2.9882 -1.1245 -0.8433
Br 1.0024 1.6011 -2.0556
C -0.8109 0.1542 0.1900
H -0.4689 2.2056 2.5973
H 2.2478 0.0864 0.2340
C 0.9655 -1.6752 0.0462

Harmonic vibrations (cm^-1): 53, 62, 126, 192, 212, 286, 359, 428, 532, 608, 670, 723, 733, 748, 816, 839, 878, 899, 914, 924, 942, 991, 1022, 1037, 1050, 1094, 1107, 1174, 1193, 1226, 1234, 1251, 1261, 1266, 1292, 1293, 1357, 1424, 1482, 1502, 1552, 1644, 3082, 3090, 3103, 3122, 3144, 3159, 3257, 3268, 3291
Zero-point energy: 95.7 kcal/mol
Entropy at 298.15 K (vibrations below 60 cm^-1 counted as 60): 401.8 J/(mol K)
Rotational constants (GHz): 1.392, 0.779, 0.595

### Br[C@H]1CC[C@@H]1c1ccco1, C8H9BrO

19
Br[C@H]1CC[C@@H]1c1ccco1
H -0.1074 -1.1902 2.4006
H 2.0403 3.4651 -1.1069
C 0.0444 2.7459 -0.6480
C -0.7911 -1.4821 -0.5815
H 1.1843 -1.2872 0.2822
H -0.6911 -3.0867 0.8758
H -1.3380 -0.1719 1.6155
C 0.5865 0.6776 -0.1701
Br -0.1739 -2.5772 -2.0517
C 1.7407 1.3140 -0.4943
H -1.5448 -0.8171 -0.9925
H -2.3148 -2.3597 0.8148
C 1.3864 2.6665 -0.8059
C -1.2512 -2.1694 0.7059
H -0.6672 3.5416 -0.7645
O -0.4650 1.5449 -0.2601
C 0.2657 -0.7049 0.2243
C -0.6241 -0.9793 1.4687
H 2.7204 0.8701 -0.5126

Harmonic vibrations (cm^-1): 44, 62, 119, 179, 199, 292, 377, 401, 485, 609, 668, 700, 747, 763, 819, 855, 879, 898, 907, 938, 952, 979, 1011, 1032, 1087, 1097, 1115, 1183, 1198, 1214, 1240, 1249, 1257, 1270, 1285, 1293, 1370, 1423, 1489, 1506, 1553, 1649, 3082, 3084, 3094, 3128, 3142, 3155, 3258, 3269, 3292
Zero-point energy: 95.6 kcal/mol
Entropy at 298.15 K (vibrations below 60 cm^-1 counted as 60): 405.5 J/(mol K)
Rotational constants (GHz): 1.705, 0.539, 0.455

### CC[C@]1(CC(=O)[C@H]2CCNC2)CCC[C@@](F)(C=O)S1, C14H22FNO2S

41
CC[C@]1(CC(=O)[C@H]2CCNC2)CCC[C@@](F)(C=O)S1
H -3.8632 1.6483 1.1490
H 1.7621 -3.0586 2.1686
H -1.6979 -0.6434 2.8997
H 0.2681 -2.6201 -1.4004
F -2.1242 1.7414 3.1595
O -2.5514 -0.9095 1.0826
H -3.2740 2.3631 -1.1247
H -1.0736 3.3794 -0.6368
C 0.2651 -2.9765 -0.3686
N 2.4927 -3.6295 0.3048
H 1.3984 -4.7097 -1.1394
H 2.0708 1.4558 -2.3123
H 2.9955 -3.1814 -0.4531
H -0.7622 -3.2306 -0.1148
C 0.0980 0.1420 -0.8051
H 1.0317 2.8638 -2.5972
H 2.6733 3.0756 -2.0099
C -1.9111 1.2803 1.8666
C 0.0252 1.5832 -0.2701
C 1.2346 -0.6883 -0.2277
H 0.1051 -1.5932 1.3244
H -0.8483 -0.3666 -0.6285
H 1.1589 3.3788 -0.1083
C -1.1485 2.3241 -0.9132
C 1.7921 2.4398 -1.9423
C 1.2353 -4.1663 -0.2115
O 2.3912 -0.4198 -0.4817
H 2.1242 1.9283 0.1080
H 2.8737 -1.8907 1.4342
C -2.8522 1.9963 0.9303
H -2.7956 3.0542 1.1912
H 0.2487 0.1967 -1.8862
H -1.0231 2.2650 -1.9964
C -2.5337 1.8085 -0.5476
S -0.1383 1.6021 1.5679
C 0.8492 -1.8987 0.5908
H -2.6476 0.7606 -0.8206
C -2.0804 -0.2215 1.9546
C 2.0630 -2.5853 1.2324
C 1.3290 2.3709 -0.4923
H 0.8395 -4.8684 0.5241

Harmonic vibrations (cm^-1): 15, 30, 44, 68, 86, 92, 108, 127, 153, 170, 199, 222, 233, 242, 252, 255, 277, 302, 330, 343, 362, 381, 411, 414, 427, 449, 523, 565, 568, 608, 641, 687, 698, 765, 773, 786, 816, 840, 856, 866, 892, 909, 930, 946, 959, 962, 981, 995, 1003, 1006, 1023, 1030, 1067, 1076, 1098, 1101, 1107, 1129, 1161, 1166, 1180, 1190, 1220, 1225, 1238, 1262, 1263, 1268, 1302, 1310, 1326, 1330, 1342, 1356, 1369, 1375, 1379, 1384, 1396, 1403, 1410, 1415, 1469, 1478, 1485, 1487, 1490, 1493, 1501, 1507, 1508, 1516, 1521, 1755, 1774, 2960, 3026, 3043, 3044, 3046, 3046, 3047, 3049, 3049, 3061, 3078, 3094, 3096, 3098, 3110, 3112, 3120, 3120, 3121, 3136, 3137, 3503
Zero-point energy: 219.5 kcal/mol
Entropy at 298.15 K (vibrations below 60 cm^-1 counted as 60): 594.4 J/(mol K)
Rotational constants (GHz): 0.490, 0.266, 0.212